**Bonds broken and formed (calculated, isolated molecules, 298.15 K, bond dissociation enthalpies in kJ/mol, machine-learned potential, ±2 kJ/mol)**

OC1CCC(S)CC1O + hydrogen fluoride (F) -> OC1CCC(F)CC1O + hydrogen sulfide (S); broken C-S in OC1CCC(S)CC1O 312.0, F-H in hydrogen fluoride (F) 570.3; formed C-F in OC1CCC(F)CC1O 482.0, S-H in hydrogen sulfide (S) 380.5; ΔH 882.3 - 862.5 = 19.8 kJ/mol

OC1CCCC1C(F)F + methane (C) -> CC(F)F + hydroxycyclopentane (OC1CCCC1); broken C-C in OC1CCCC1C(F)F 391.1, C-H in methane (C) 438.0; formed C-C in CC(F)F 406.2, C-H in hydroxycyclopentane (OC1CCCC1) 406.0; ΔH 829.1 - 812.2 = 16.9 kJ/mol

OC1CCCCCC1 + chlorine (ClCl) -> hydrogen chloride (Cl) + OC1CCCC(Cl)CC1; broken H-C in OC1CCCCCC1 402.3, Cl-Cl in chlorine (ClCl) 242.0; formed H-Cl in hydrogen chloride (Cl) 431.1, C-Cl in OC1CCCC(Cl)CC1 348.8; ΔH 644.3 - 779.9 = -135.6 kJ/mol

OC1CCCN1 + water (O) -> OC1CCNC1O + hydrogen ([H][H]); broken C-H in OC1CCCN1 413.2, O-H in water (O) 496.4; formed C-O in OC1CCNC1O 402.3, H-H in hydrogen ([H][H]) 435.4; ΔH 909.6 - 837.7 = 71.9 kJ/mol